**Conformers, calculated (isolated molecules, atoms numbered as in the SMILES, hydrogens last, ±0.1 kcal/mol)**

C#CCNC(=S)Nc1cccs1:

conformer: shape, ΔE (kcal/mol)
1: C2-C3-N4-C5 177°; C3-N4-C5-S6 0°; N4-C5-N7-C8 -8°; C5-N7-C8-C9 81°, 0.00
2: C2-C3-N4-C5 -96°; C3-N4-C5-S6 -9°; N4-C5-N7-C8 -9°; C5-N7-C8-C9 88°, 1.05
3: C2-C3-N4-C5 77°; C3-N4-C5-S6 155°; N4-C5-N7-C8 179°; C5-N7-C8-C9 -180°, 3.63
4: C2-C3-N4-C5 -178°; C3-N4-C5-S6 0°; N4-C5-N7-C8 0°; C5-N7-C8-C9 179°, 3.75

C#CNC(=S)NC(C)C:

1: C2-N3-C4-S5 180°; N3-C4-N6-C7 179°; C4-N6-C7-C8 -83°, 0.00
2: C2-N3-C4-S5 179°; N3-C4-N6-C7 -180°; C4-N6-C7-C8 -64°, 3.31
3: C2-N3-C4-S5 153°; N3-C4-N6-C7 -28°; C4-N6-C7-C8 -175°, 6.18
4: C2-N3-C4-S5 -1°; N3-C4-N6-C7 176°; C4-N6-C7-C8 155°, 6.46
5: C2-N3-C4-S5 -1°; N3-C4-N6-C7 10°; C4-N6-C7-C8 72°, 7.28

C#CNC(=S)NN(C)C:

1: C2-N3-C4-S5 0°; N3-C4-N6-N7 2°; C4-N6-N7-C8 117°, 0.00
2: C2-N3-C4-S5 -180°; N3-C4-N6-N7 -180°; C4-N6-N7-C8 -65°, 2.10
3: C2-N3-C4-S5 180°; N3-C4-N6-N7 -175°; C4-N6-N7-C8 90°, 2.64
4: C2-N3-C4-S5 179°; N3-C4-N6-N7 -1°; C4-N6-N7-C8 119°, 4.47
5: C2-N3-C4-S5 0°; N3-C4-N6-N7 -2°; C4-N6-N7-C8 -67°, 7.91

C#CNC(=S)NNC(C)=O:

1: C2-N3-C4-S5 179°; N3-C4-N6-N7 179°; C4-N6-N7-C8 -173°; N6-N7-C8-C9 178°, 0.00
2: C2-N3-C4-S5 -180°; N3-C4-N6-N7 -175°; C4-N6-N7-C8 -80°; N6-N7-C8-C9 -19°, 2.13
3: C2-N3-C4-S5 1°; N3-C4-N6-N7 7°; C4-N6-N7-C8 -113°; N6-N7-C8-C9 18°, 4.74

C#CNC(=S)NP(C)C:

1: C2-N3-C4-S5 180°; N3-C4-N6-P7 -176°; C4-N6-P7-C8 -84°, 0.00
2: C2-N3-C4-S5 180°; N3-C4-N6-P7 180°; C4-N6-P7-C8 52°, 0.54
3: C2-N3-C4-S5 0°; N3-C4-N6-P7 0°; C4-N6-P7-C8 129°, 2.11

C#CNC(=S)N[SiH3]:

1: C2-N3-C4-S5 -180°; N3-C4-N6-Si7 -180°, 0.00
2: C2-N3-C4-S5 1°; N3-C4-N6-Si7 180°, 5.34
3: C2-N3-C4-S5 -179°; N3-C4-N6-Si7 1°, 6.59
4: C2-N3-C4-S5 1°; N3-C4-N6-Si7 21°, 8.49